Computed isomers (gas phase, 298.15 K, ±0.2 kcal/mol):

**C11H25N3OS**

isomer: relative enthalpy (kcal/mol)
CO[C@@H](NN)[C@H](N)C[C@@H]1CCCCSCC1: 0.0
CO[C@@H](NN)[C@@H](N)C[C@@H]1CCCCSCC1: 1.0
CO[C@@H](NN)[C@@H](N)C[C@H]1CCCCSCC1: 1.1
CO[C@@H](NN)[C@H](N)C[C@H]1CCCCSCC1: 2.8

**C10H16O3**

CC[C@@H]1C[C@@H](C(=O)OC)CCC1=O: 0.0
CC[C@@H]1C[C@H](C(=O)OC)CCC1=O: 0.3